Heats of reaction, computed (isolated molecules, 298.15 K, ±3 kJ/mol)

reaction,reaction enthalpy (kJ/mol),ΔG (kJ/mol)
C#CC(C)CN + methane (C) ⇌ propyne (C#CC) + CCCN,18.2,12.2
C#CC(C)CN + chlorine (ClCl) ⇌ C#CC(CN)CCl + hydrogen chloride (Cl),-116.4,-114.4
C#CC(C)CN + hydrogen ([H][H]) ⇌ C=CC(C)CN,-166.8,-130.0
C#CC(C)CN + methane (C) ⇌ ethylacetylene (C#CCC) + ethylamine (CCN),20.5,11.6
COc1cscc1[N+](=O)[O-] + chlorine (ClCl) ⇌ COc1csc(Cl)c1[N+](=O)[O-] + hydrogen chloride (Cl),-89.6,-88.8
COc1cscc1[N+](=O)[O-] + chlorine (ClCl) ⇌ O=[N+]([O-])c1cscc1OCCl + hydrogen chloride (Cl),-123.6,-121.3
COc1cscc1[N+](=O)[O-] + chlorine (ClCl) ⇌ COc1c([N+](=O)[O-])csc1Cl + hydrogen chloride (Cl),-94.3,-94.0
COc1cscc1[N+](=O)[O-] + 3 hydrogen ([H][H]) ⇌ COc1cscc1N + 2 water (O),-473.6,-460.8
CC(C)(C)C1CCCC(Cl)C1 + chlorine (ClCl) ⇌ CC(C)(C)C1(Cl)CCCC(Cl)C1 + hydrogen chloride (Cl),-132.1,-127.3
CC(C)(C)C1CCCC(Cl)C1 + chlorine (ClCl) ⇌ CC(C)(C)C1CCCC(Cl)(Cl)C1 + hydrogen chloride (Cl),-122.7,-118.5
CC(C)(C)C1CCCC(Cl)C1 ⇌ CC(C)(C)C1C=CCCC1 + hydrogen chloride (Cl),68.1,21.6
CC(C)(C)C1CCCC(Cl)C1 ⇌ CC(C)(C)C1CC=CCC1 + hydrogen chloride (Cl),68.0,22.2